## Computed bond strengths (isolated molecules, 298.15 K, machine-learned potential, ±2 kJ/mol)

### Nc1cc(O)no1

bond	radicals formed	bond dissociation enthalpy (kJ/mol)
C-N	amino radical ([NH2]) + Oc1c[c]on1	472.7
C-O	Nc1c[c]no1 + hydroxyl radical ([OH])	489.5
N-H	[NH]c1cc(O)no1 + hydrogen atom ([H])	366.0
C-H	Nc1[c]c(O)no1 + hydrogen atom ([H])	513.9
O-H	Nc1cc([O])no1 + hydrogen atom ([H])	379.1

### CC12CCOCCC1C2

bond	radicals formed	bond dissociation enthalpy (kJ/mol)
C-C	methyl radical ([CH3]) + C1C[C]2CC2CCO1	400.0
C-H	[CH2]C12CCOCCC1C2 + hydrogen atom ([H])	412.1
C-H	CC12[CH]COCCC1C2 + hydrogen atom ([H])	404.3
C-H	CC12C[CH]OCCC1C2 + hydrogen atom ([H])	403.3
C-H	CC12CCO[CH]CC1C2 + hydrogen atom ([H])	406.7
C-H	CC12CCOC[CH]C1C2 + hydrogen atom ([H])	401.4
C-H	CC12CCOCC[C]1C2 + hydrogen atom ([H])	437.3
C-H	CC12[CH]C1CCOCC2 + hydrogen atom ([H])	453.6

### Fc1ccc(C(F)F)o1

bond	radicals formed	bond dissociation enthalpy (kJ/mol)
C-F	fluorine atom ([F]) + FC(F)c1cc[c]o1	546.2
C-C	Fc1cc[c]o1 + F[CH]F	471.9
C-F	F[CH]c1ccc(F)o1 + fluorine atom ([F])	440.6
C-H	Fc1[c]cc(C(F)F)o1 + hydrogen atom ([H])	514.0
C-H	Fc1c[c]c(C(F)F)o1 + hydrogen atom ([H])	503.7
C-H	F[C](F)c1ccc(F)o1 + hydrogen atom ([H])	424.2